Enthalpies of isomers (computed, isolated molecules, 298.15 K)

C13H16O2 (±0.2 kcal/mol):

isomer: enthalpy above the lowest of these (kcal/mol)
C=CO[C@H](/C=C\c1ccc(C)cc1)OC: 1.7
C=CO[C@H](/C=C/c1ccc(C)cc1)OC: 0.0

C7H15NO (±0.4 kcal/mol):

CCCCCCC(N)=O: 1.7
CC(C)CCCC(N)=O: 0.0
CN(C)CCCCC=O: 35.6

C9H16N4O2S (±0.7 kcal/mol):

O=S(=O)(NC1CCCCCC1)c1cn[nH]n1: 25.0
O=S(=O)(Nc1ncn[nH]1)C1CCCCCC1: 0.0
C[C@H]1CCC[C@H](N)[C@H]([C@@H](O)c2nnno2)S1: 41.4
CN(c1nnncc1S(C)(=O)=O)C(C)(C)C: 55.6
N[C@H]1CCC[C@H](S(=O)(=O)c2nc[nH]n2)CC1: 15.8

C5H8BrNO (±0.18 kcal/mol):

CC(=O)C[C@H]1C[N@]1Br: 0.0
CC(=O)C[C@H]1C[N@@]1Br: 0.0

C12H12N2O2 (±0.3 kcal/mol):

CC#C/C(Cc1ccc([N+](=O)[O-])cc1)=N/C: 4.8
CC#C/C(Cc1ccc([N+](=O)[O-])cc1)=N\C: 0.0

C7H8O2S (±0.2 kcal/mol):

C#CC[C@H]1COC(=O)[C@H]1S: 0.9
C#CC[C@H]1COC(=O)[C@@H]1S: 0.0